Computed conformers (isolated molecules, atoms numbered as in the SMILES, hydrogens last, ±0.004 eV)

CS(=O)(=O)[C@H](O)/C=C\C(=O)C1CCC1:

| conformer | shape | ΔE (eV) |
| --- | --- | --- |
| 1 | C1-S2-C5-O6 -50°; S2-C5-O6-H19 -83°; S2-C5-C7-C8 80°; C7-C8-C9-O10 29°; C8-C9-C11-C12 171°; hydrogen bond O6-H···O10 1.68 Å | 0.000 |
| 2 | C1-S2-C5-O6 -48°; S2-C5-O6-H19 -84°; S2-C5-C7-C8 78°; C7-C8-C9-O10 34°; C8-C9-C11-C12 -65°; hydrogen bond O6-H···O10 1.70 Å | 0.037 |
| 3 | C1-S2-C5-O6 -83°; S2-C5-O6-H19 -38°; S2-C5-C7-C8 -78°; C7-C8-C9-O10 -16°; C8-C9-C11-C12 -65°; hydrogen bond O6-H···O3 2.12 Å | 0.102 |
| 4 | C1-S2-C5-O6 -161°; S2-C5-O6-H19 45°; S2-C5-C7-C8 -103°; C7-C8-C9-O10 21°; C8-C9-C11-C12 -73°; hydrogen bond O6-H···O3 2.21 Å | 0.110 |
| 5 | C1-S2-C5-O6 -162°; S2-C5-O6-H19 46°; S2-C5-C7-C8 -102°; C7-C8-C9-O10 18°; C8-C9-C11-C12 -177°; hydrogen bond O6-H···O4 2.22 Å | 0.120 |

C=C/C=C/[C@H](OC=C)SC:

| conformer | shape | ΔE (eV) |
| --- | --- | --- |
| 1 | C1-C2-C3-C4 -179°; C3-C4-C5-O6 7°; C4-C5-O6-C7 159°; C5-O6-C7-C8 4°; C4-C5-S9-C10 61° | 0.000 |
| 2 | C1-C2-C3-C4 -180°; C3-C4-C5-O6 -8°; C4-C5-O6-C7 -68°; C5-O6-C7-C8 179°; C4-C5-S9-C10 -174° | 0.052 |
| 3 | C1-C2-C3-C4 179°; C3-C4-C5-O6 -133°; C4-C5-O6-C7 159°; C5-O6-C7-C8 3°; C4-C5-S9-C10 56° | 0.067 |
| 4 | C1-C2-C3-C4 180°; C3-C4-C5-O6 -129°; C4-C5-O6-C7 169°; C5-O6-C7-C8 177°; C4-C5-S9-C10 61° | 0.077 |
| 5 | C1-C2-C3-C4 -180°; C3-C4-C5-O6 -132°; C4-C5-O6-C7 159°; C5-O6-C7-C8 6°; C4-C5-S9-C10 -72° | 0.081 |

COc1ccc([C@H]2N[C@H]2Cl)cc1:

| conformer | shape | ΔE (eV) |
| --- | --- | --- |
| 1 | C1-O2-C3-C4 -179°; C5-C6-C7-N8 174° | 0.000 |
| 2 | C1-O2-C3-C4 -180°; C5-C6-C7-N8 -149° | 0.062 |

COc1ccc([C@H]2N[C@@H]2Cl)cc1:

| conformer | shape | ΔE (eV) |
| --- | --- | --- |
| 1 | C1-O2-C3-C4 -180°; C5-C6-C7-N8 170° | 0.000 |
| 2 | C1-O2-C3-C4 1°; C5-C6-C7-N8 166° | 0.002 |
| 3 | C1-O2-C3-C4 0°; C5-C6-C7-N8 -124° | 0.100 |
| 4 | C1-O2-C3-C4 -179°; C5-C6-C7-N8 -124° | 0.101 |